**Bond dissociation enthalpies, computed (isolated molecules, 298.15 K, machine-learned potential, ±2 kJ/mol)**

**CSCc1ccc([N+](=O)[O-])cc1**

bond: radicals formed, bond dissociation enthalpy (kJ/mol)
C-S: C[S] + [CH2]c1ccc([N+](=O)[O-])cc1, 254
C-N: CSCc1cc[c]cc1 + O=[N+][O-], 309
C-S: [CH3] (methyl radical) + O=[N+]([O-])c1ccc(C[S])cc1, 315
C-H: CS[CH]c1ccc([N+](=O)[O-])cc1 + [H] (hydrogen atom), 344
C-H: [CH2]SCc1ccc([N+](=O)[O-])cc1 + [H] (hydrogen atom), 396
C-C: [CH2]SC + O=[N+]([O-])c1cc[c]cc1, 404
C-H: CSCc1[c]cc([N+](=O)[O-])cc1 + [H] (hydrogen atom), 477
C-H: CSCc1c[c]c([N+](=O)[O-])cc1 + [H] (hydrogen atom), 483

**CC(CCc1ccccc1)N(C)C**

C-N: C[N]C(C)CCc1ccccc1 + [CH3] (methyl radical), 322
C-C: [CH2]C(C)N(C)C + [CH2]c1ccccc1 (benzyl radical), 328
C-N: C[CH]CCc1ccccc1 + C[N]C, 328
C-C: [CH3] (methyl radical) + CN(C)[CH]CCc1ccccc1, 340
C-C: C[CH]N(C)C + [CH2]Cc1ccccc1, 343
C-H: CC(C[CH]c1ccccc1)N(C)C + [H] (hydrogen atom), 373
C-H: [CH2]N(C)C(C)CCc1ccccc1 + [H] (hydrogen atom), 381
C-H: C[C](CCc1ccccc1)N(C)C + [H] (hydrogen atom), 385
C-H: CC([CH]Cc1ccccc1)N(C)C + [H] (hydrogen atom), 414
C-H: [CH2]C(CCc1ccccc1)N(C)C + [H] (hydrogen atom), 425
C-C: [CH2]CC(C)N(C)C + [c]1ccccc1 (phenyl radical), 434
C-H: CC(CCc1[c]cccc1)N(C)C + [H] (hydrogen atom), 470
C-H: CC(CCc1c[c]ccc1)N(C)C + [H] (hydrogen atom), 470
C-H: CC(CCc1cc[c]cc1)N(C)C + [H] (hydrogen atom), 472

**C=Cc1ccnc(C2CC2)n1**

C-H: C=Cc1ccnc([C]2CC2)n1 + [H] (hydrogen atom), 430
C-H: C=Cc1c[c]nc(C2CC2)n1 + [H] (hydrogen atom), 442
C-H: C=[C]c1ccnc(C2CC2)n1 + [H] (hydrogen atom), 444
C-H: C=Cc1ccnc(C2[CH]C2)n1 + [H] (hydrogen atom), 453
C-H: [CH]=Cc1ccnc(C2CC2)n1 + [H] (hydrogen atom), 464
C-C: [CH]=C (vinyl radical) + [c]1ccnc(C2CC2)n1, 465
C-C: C=Cc1ccn[c]n1 + [CH]1CC1, 471
C-H: C=Cc1[c]cnc(C2CC2)n1 + [H] (hydrogen atom), 476

**COC(=O)CC#CCC#N**

C-C: CO[C]=O + [CH2]C#CCC#N, 337
C-H: COC(=O)CC#C[CH]C#N + [H] (hydrogen atom), 349
C-H: COC(=O)[CH]C#CCC#N + [H] (hydrogen atom), 360
C-O: [CH3] (methyl radical) + N#CCC#CCC([O])=O, 370
C-H: [CH2]OC(=O)CC#CCC#N + [H] (hydrogen atom), 417
C-O: C[O] (methoxy radical) + N#CCC#CC[C]=O, 420
C-C: [CH2]C#CCC(=O)OC + [C]#N, 443
C-C: [C]#CCC(=O)OC + [CH2]C#N, 480
C-C: [CH2]C(=O)OC + [C]#CCC#N, 502

**CCOC1c2cnn(C(F)(F)F)c2SCC1NOB(O)O**

N-O: CCOC1c2cnn(C(F)(F)F)c2SCC1[NH] + [O]B(O)O, 266
C-N: CCOC1[CH]CSc2c1cnn2C(F)(F)F + [NH]OB(O)O, 301
C-O: CC[O] + OB(O)ONC1[CH]c2cnn(C(F)(F)F)c2SC1, 312
N-H: CCOC1c2cnn(C(F)(F)F)c2SCC1[N]OB(O)O + [H] (hydrogen atom), 352
C-O: [CH2]C (ethyl radical) + [O]C1c2cnn(C(F)(F)F)c2SCC1NOB(O)O, 359
C-H: CCO[C]1c2cnn(C(F)(F)F)c2SCC1NOB(O)O + [H] (hydrogen atom), 365
C-C: [CH3] (methyl radical) + [CH2]OC1c2cnn(C(F)(F)F)c2SCC1NOB(O)O, 365
C-N: CCOC1C2=C([N]N=C2)SCC1NOB(O)O + F[C](F)F, 366
C-H: CCOC1c2cnn(C(F)(F)F)c2S[CH]C1NOB(O)O + [H] (hydrogen atom), 393
C-H: C[CH]OC1c2cnn(C(F)(F)F)c2SCC1NOB(O)O + [H] (hydrogen atom), 402
C-H: CCOC1[C](NOB(O)O)CSc2c1cnn2C(F)(F)F + [H] (hydrogen atom), 402
C-H: [CH2]COC1c2cnn(C(F)(F)F)c2SCC1NOB(O)O + [H] (hydrogen atom), 429
B-O: CCOC1c2cnn(C(F)(F)F)c2SCC1N[O] + O[B]O, 431
C-H: CCOC1c2[c]nn(C(F)(F)F)c2SCC1NOB(O)O + [H] (hydrogen atom), 488
O-H: CCOC1c2cnn(C(F)(F)F)c2SCC1NOB([O])O + [H] (hydrogen atom), 494
C-F: CCOC1c2cnn([C](F)F)c2SCC1NOB(O)O + [F] (fluorine atom), 520
B-O: CCOC1c2cnn(C(F)(F)F)c2SCC1NO[B]O + [OH] (hydroxyl radical), 619

**NC(=O)c1ncc(S)cn1**

S-H: NC(=O)c1ncc([S])cn1 + [H] (hydrogen atom), 342
C-S: NC(=O)c1nc[c]cn1 + [SH] (sulfanyl radical), 373
C-C: N[C]=O + Sc1cn[c]nc1, 407
C-N: [NH2] (amino radical) + O=[C]c1ncc(S)cn1, 429
C-H: NC(=O)c1n[c]c(S)cn1 + [H] (hydrogen atom), 445
N-H: [NH]C(=O)c1ncc(S)cn1 + [H] (hydrogen atom), 483

**CN(C)c1cccc(CCl)c1**

C-N: [CH3] (methyl radical) + C[N]c1cccc(CCl)c1, 293
C-Cl: [CH2]c1cccc(N(C)C)c1 + [Cl] (chlorine atom), 302
C-H: CN(C)c1cccc([CH]Cl)c1 + [H] (hydrogen atom), 361
C-H: [CH2]N(C)c1cccc(CCl)c1 + [H] (hydrogen atom), 377
C-N: C[N]C + ClCc1c[c]ccc1, 397
C-C: CN(C)c1c[c]ccc1 + [CH2]Cl, 421
C-H: CN(C)c1[c]ccc(CCl)c1 + [H] (hydrogen atom), 466
C-H: CN(C)c1[c]c(CCl)ccc1 + [H] (hydrogen atom), 467
C-H: CN(C)c1c[c]cc(CCl)c1 + [H] (hydrogen atom), 470
C-H: CN(C)c1cc[c]c(CCl)c1 + [H] (hydrogen atom), 478

**CNC(=O)NCC=O**

C-C: [CH2]NC(=O)NC + [CH]=O (formyl radical), 326
C-H: CNC(=O)N[CH]C=O + [H] (hydrogen atom), 327
C-N: CNC([NH])=O + [CH2]C=O, 352
C-N: [CH3] (methyl radical) + [NH]C(=O)NCC=O, 377
C-H: CNC(=O)NC[C]=O + [H] (hydrogen atom), 380
C-H: [CH2]NC(=O)NCC=O + [H] (hydrogen atom), 393
C-N: C[NH] + O=[C]NCC=O, 396
C-N: CN[C]=O + [NH]CC=O, 397
N-H: C[N]C(=O)NCC=O + [H] (hydrogen atom), 426
N-H: CNC(=O)[N]CC=O + [H] (hydrogen atom), 434